## Calculated electron affinities of radicals (gas phase, 298.15 K, ±0.5 kcal/mol)

radical: anion | electron affinity (kcal/mol)
[CH2]C(=O)OCC(C)C(C)(C)C: [CH2-]C(=O)OCC(C)C(C)(C)C | 42.1
[CH2]C(=O)OCC(C)C(N)=O: [CH2-]C(=O)OCC(C)C(N)=O | 54.4
CC(=O)OCC(C)C([NH])=O: CC(=O)OCC(C)C([NH-])=O | 71.1